## Calculated tautomeric equilibria (isolated molecules, 298.15 K, ±1.9 kJ/mol)

| tautomer A | tautomer B | ΔH (A to B) (kJ/mol) | ΔG (A to B) (kJ/mol) |
| --- | --- | --- | --- |
| C=C(C)CC(=O)ON=CO | C=C(C)C=C(O)ONC=O | 70 | 73 |
| C=C(C)CC(=O)ON=CO | C=C(C)C=C(O)ON=CO | 76 | 76 |
| C=C(C)CC(=O)ON=CO | C=C(C)CC(=O)ONC=O | -12 | -12 |